# Tautomers (calculated, isolated molecules, 298.15 K, from a machine-learned potential, ±2 kJ/mol)

tautomer A                      tautomer B                      ΔH (A to B) (kJ/mol)  ΔG (A to B) (kJ/mol)  B at equilibrium (%)
COC(O)C(=N)C(=O)NC=[N+]([O-])O  COC(=O)C(N)C(=O)NC[N+](=O)[O-]  -136                  -135                  >99
COC(=O)C(N)=C(O)NC=[N+]([O-])O  COC(=O)C(N)C(=O)NC[N+](=O)[O-]  -97                   -101                  >99
COC(=O)C(N)C(=O)NC=[N+]([O-])O  COC(=O)C(N)C(=O)NC[N+](=O)[O-]  -49                   -48                   >99
COC(O)=C(N)C(=O)NC=[N+]([O-])O  COC(=O)C(N)C(=O)NC[N+](=O)[O-]  -87                   -90                   >99
C#Cc1ccc(S(C)(=O)=O)cc1C(=C)O   C#Cc1ccc(S(C)(=O)=O)cc1C(C)=O   -44                   -45                   >99
N#Cc1cc(Cc2ccccc2)n[nH]1        N#Cc1cc(Cc2ccccc2)[nH]n1        -6                    -5                    89
C#CCC(O)=Nc1cccc(F)c1           C#CCC(=O)Nc1cccc(F)c1           -55                   -57                   >99
C#CC=C(O)Nc1cccc(F)c1           C#CCC(=O)Nc1cccc(F)c1           -71                   -72                   >99